Calculated heats of reaction (gas phase, 298.15 K, machine-learned potential, ±3 kJ/mol):

| reaction | type | reaction enthalpy (kJ/mol) | Gibbs energy of reaction (kJ/mol) |
| --- | --- | --- | --- |
| CC(S)CS + methane (C) ⇌ 2 CCS | exchange of groups with methane | 21.6 | 11.4 |
| CC(S)CS + chlorine (ClCl) ⇌ CC(S)(Cl)CS + hydrogen chloride (Cl) | chlorination of a saturated carbon | -123.7 | -119.9 |
| ONC1CCCCC1 + chlorine (ClCl) ⇌ ONC1CCCCC1Cl + hydrogen chloride (Cl) | chlorination of a saturated carbon | -136.2 | -133.1 |
| ONC1CCCCC1 + chlorine (ClCl) ⇌ ONC1(Cl)CCCCC1 + hydrogen chloride (Cl) | chlorination of a saturated carbon | -149.1 | -143.6 |
| CCC#CCC(C)=O + methane (C) ⇌ ethane (CC) + CC#CCC(C)=O | exchange of groups with methane | 9.5 | 4.6 |
| CCC#CCC(C)=O + hydrogen ([H][H]) ⇌ CCC#CCC(C)O | hydrogenation of the C=O bond | -67.7 | -28.6 |
| COP(=O)(OC)OCCC(C)=O + methanol (CO) ⇌ COC(C)(O)CCOP(=O)(OC)OC | addition of methanol to the carbonyl group | -42.4 | 16.9 |
| COP(=O)(OC)OCCC(C)=O + methylamine (CN) ⇌ CN=C(C)CCOP(=O)(OC)OC + water (O) | imine formation with methylamine | 2.5 | 9.4 |
| CC(=O)OCC(=O)CC(O)[SiH3] + hydrogen cyanide (C#N) ⇌ CC(=O)OCC(O)(C#N)CC(O)[SiH3] | addition of hydrogen cyanide to the carbonyl group | -42.7 | 2.4 |
| CC(=O)OCC(=O)CC(O)[SiH3] + water (O) ⇌ acetic acid (CC(=O)O) + O=C(CO)CC(O)[SiH3] | hydrolysis of the C(=O)-O bond | 7.2 | -5.1 |
| NC(=O)CNC(=O)NCC(N)=O + methane (C) ⇌ CCNC(=O)NCC(N)=O + formamide (NC=O) | exchange of groups with methane | 40.1 | 24.8 |
| NC(=O)CNC(=O)NCC(N)=O + chlorine (ClCl) ⇌ NC(=O)CNC(=O)NC(Cl)C(N)=O + hydrogen chloride (Cl) | chlorination of a saturated carbon | -121.2 | -125.4 |
| C=C(C)CNC(=O)CBr + water (O) ⇌ C=C(C)CN + O=C(O)CBr | hydrolysis of the C(=O)-N bond | 43.4 | 37.3 |
| C=C(C)CNC(=O)CBr + hydrogen chloride (Cl) ⇌ C=C(C)CNC(=O)CCl + hydrogen bromide (Br) | exchange of bromine for chlorine | 8.2 | 7.8 |
| COc1coc(F)n1 + chlorine (ClCl) ⇌ COc1nc(F)oc1Cl + hydrogen chloride (Cl) | chlorination of the aromatic ring | -99.2 | -100.1 |
| COc1coc(F)n1 + nitric acid (O[N+](=O)[O-]) ⇌ COc1nc(F)oc1[N+](=O)[O-] + water (O) | nitration of the aromatic ring with nitric acid | -94.6 | -90.9 |